Conformers (computed, gas phase, atoms numbered as in the SMILES, hydrogens last, machine-learned potential, ±0.4 kJ/mol)

CC[C@](C)(CC(=O)O)c1ccnc([C@H](C)n2nccn2)c1:

conformer,shape,relative energy (kJ/mol)
1,C1-C2-C3-C4 -64°; C2-C3-C5-C6 -64°; C3-C5-C6-O7 78°; C5-C6-O8-H32 163°; C2-C3-C9-C10 -134°; hydrogen bond O8-H···N17 2.17 Å,0.00
2,C1-C2-C3-C4 -63°; C2-C3-C5-C6 -175°; C3-C5-C6-O7 -6°; C5-C6-O8-H32 -180°; C2-C3-C9-C10 -117°,5.79
3,C1-C2-C3-C4 -67°; C2-C3-C5-C6 55°; C3-C5-C6-O7 75°; C5-C6-O8-H32 179°; C2-C3-C9-C10 -128°,8.95
4,C1-C2-C3-C4 60°; C2-C3-C5-C6 -168°; C3-C5-C6-O7 -19°; C5-C6-O8-H32 179°; C2-C3-C9-C10 -105°,9.68
5,C1-C2-C3-C4 61°; C2-C3-C5-C6 -166°; C3-C5-C6-O7 -55°; C5-C6-O8-H32 180°; C2-C3-C9-C10 -118°,11.41

CC[C@](C)(CC(=O)O)c1ccnc([C@@H](C)n2nccn2)c1:

conformer,shape,relative energy (kJ/mol)
1,C1-C2-C3-C4 -62°; C2-C3-C5-C6 -171°; C3-C5-C6-O7 -19°; C5-C6-O8-H32 179°; C2-C3-C9-C10 -115°,0.00
2,C1-C2-C3-C4 179°; C2-C3-C5-C6 61°; C3-C5-C6-O7 -76°; C5-C6-O8-H32 -180°; C2-C3-C9-C10 118°,3.20
3,C1-C2-C3-C4 178°; C2-C3-C5-C6 61°; C3-C5-C6-O7 -76°; C5-C6-O8-H32 180°; C2-C3-C9-C10 -63°,3.30
4,C1-C2-C3-C4 61°; C2-C3-C5-C6 -164°; C3-C5-C6-O7 -53°; C5-C6-O8-H32 -178°; C2-C3-C9-C10 -105°,4.14
5,C1-C2-C3-C4 72°; C2-C3-C5-C6 -67°; C3-C5-C6-O7 19°; C5-C6-O8-H32 -180°; C2-C3-C9-C10 -21°,6.06

CC[C@](C)(CC(=O)O)n1ccnn1:

conformer,shape,relative energy (kJ/mol)
1,C1-C2-C3-C4 -62°; C2-C3-C5-C6 -174°; C3-C5-C6-O7 -7°; C5-C6-O8-H24 -180°; C2-C3-N9-C10 -120°,0.00
2,C1-C2-C3-C4 -62°; C2-C3-C5-C6 64°; C3-C5-C6-O7 0°; C5-C6-O8-H24 180°; C2-C3-N9-C10 -119°,2.30
3,C1-C2-C3-C4 62°; C2-C3-C5-C6 -170°; C3-C5-C6-O7 -13°; C5-C6-O8-H24 180°; C2-C3-N9-C10 -108°,4.31
4,C1-C2-C3-C4 180°; C2-C3-C5-C6 59°; C3-C5-C6-O7 2°; C5-C6-O8-H24 -180°; C2-C3-N9-C10 -60°,4.69
5,C1-C2-C3-C4 70°; C2-C3-C5-C6 -59°; C3-C5-C6-O7 3°; C5-C6-O8-H24 179°; C2-C3-N9-C10 -10°,4.94